# Calculated bond lengths and angles (isolated molecules, atoms numbered as in the SMILES, hydrogens last)

## COC(=O)/C=C\C(=O)Cc1cccs1

bond     length (Å)
C1-O2    1.432
O2-C3    1.339
C3=O4    1.208
C3-C5    1.475
C5=C6    1.335
C6-C7    1.503
C7=O8    1.210
C7-C9    1.523
C9-C10   1.493
C10:C11  1.367
C11:C12  1.423
C12:C13  1.365
C13:S14  1.713
S14:C10  1.722
C1-H15   1.087
C1-H16   1.083
C1-H17   1.087
C5-H18   1.080
C6-H19   1.083
C9-H20   1.089
C9-H21   1.090
C11-H22  1.080
C12-H23  1.079
C13-H24  1.076

angle        value (degrees)
C1-O2-C3     114.4
O2-C3-O4     123.6
O2-C3-C5     110.9
O4-C3-C5     125.5
C3-C5-C6     122.6
C5-C6-C7     127.5
C6-C7-O8     118.3
C6-C7-C9     120.7
O8-C7-C9     120.8
C7-C9-C10    115.1
C9-C10-C11   128.2
C9-C10-S14   121.1
C11-C10-S14  110.7
C10-C11-C12  113.1

## COC(=O)/C=C\C(C)=O

bond    length (Å)
C1-O2   1.432
O2-C3   1.340
C3=O4   1.208
C3-C5   1.477
C5=C6   1.334
C6-C7   1.505
C7-C8   1.500
C7=O9   1.210
C1-H10  1.083
C1-H11  1.087
C1-H12  1.087
C5-H13  1.080
C6-H14  1.084
C8-H15  1.091
C8-H16  1.087
C8-H17  1.086

angle     value (degrees)
C1-O2-C3  114.3
O2-C3-O4  123.8
O2-C3-C5  111.0
O4-C3-C5  125.2
C3-C5-C6  121.8
C5-C6-C7  126.4
C6-C7-C8  117.5
C6-C7-O9  118.8
C8-C7-O9  123.5

## COC(=O)CC(=O)/C=C\CC(C)=O

bond     length (Å)
C1-O2    1.434
O2-C3    1.337
C3=O4    1.205
C3-C5    1.509
C5-C6    1.524
C6=O7    1.216
C6-C8    1.476
C8=C9    1.341
C9-C10   1.495
C10-C11  1.527
C11-C12  1.503
C11=O13  1.208
C1-H14   1.086
C1-H15   1.083
C1-H16   1.086
C5-H17   1.089
C5-H18   1.085
C8-H19   1.082
C9-H20   1.082
C10-H21  1.090
C10-H22  1.092
C12-H23  1.090
C12-H24  1.090
C12-H25  1.085

angle        value (degrees)
C1-O2-C3     114.5
O2-C3-O4     124.1
O2-C3-C5     111.0
O4-C3-C5     124.9
C3-C5-C6     110.4
C5-C6-O7     120.3
C5-C6-C8     116.1
O7-C6-C8     123.6
C6-C8-C9     123.7
C8-C9-C10    125.4
C9-C10-C11   113.5
C10-C11-C12  115.2
C10-C11-O13  122.1
C12-C11-O13  122.7

## COC(=O)CC(=O)/C=C/F

bond    length (Å)
C1-O2   1.434
O2-C3   1.334
C3=O4   1.206
C3-C5   1.509
C5-C6   1.527
C6=O7   1.213
C6-C8   1.471
C8=C9   1.331
C9-F10  1.331
C1-H11  1.083
C1-H12  1.086
C1-H13  1.086
C5-H14  1.086
C5-H15  1.087
C8-H16  1.081
C9-H17  1.080

angle      value (degrees)
C1-O2-C3   114.6
O2-C3-O4   124.0
O2-C3-C5   111.1
O4-C3-C5   124.9
C3-C5-C6   111.9
C5-C6-O7   120.2
C5-C6-C8   119.5
O7-C6-C8   120.4
C6-C8-C9   123.2
C8-C9-F10  120.7

## COC(=O)CC(=O)/C=C\F

bond    length (Å)
C1-O2   1.434
O2-C3   1.339
C3=O4   1.203
C3-C5   1.508
C5-C6   1.513
C6=O7   1.214
C6-C8   1.477
C8=C9   1.330
C9-F10  1.338
C1-H11  1.086
C1-H12  1.087
C1-H13  1.083
C5-H14  1.089
C5-H15  1.089
C8-H16  1.080
C9-H17  1.079

angle      value (degrees)
C1-O2-C3   114.3
O2-C3-O4   124.1
O2-C3-C5   110.7
O4-C3-C5   125.2
C3-C5-C6   112.0
C5-C6-O7   120.3
C5-C6-C8   120.4
O7-C6-C8   119.3
C6-C8-C9   128.1
C8-C9-F10  123.4

## COC(=O)CC(=O)/C=C/c1ccc(N)cc1

bond     length (Å)
C1-O2    1.433
O2-C3    1.338
C3=O4    1.206
C3-C5    1.508
C5-C6    1.527
C6=O7    1.216
C6-C8    1.468
C8=C9    1.346
C9-C10   1.457
C10:C11  1.401
C11:C12  1.382
C12:C13  1.401
C13-N14  1.389
C13:C15  1.396
C15:C16  1.386
C16:C10  1.398
C1-H17   1.087
C1-H18   1.087
C1-H19   1.083
C5-H20   1.087
C5-H21   1.087
C8-H22   1.082
C9-H23   1.085
C11-H24  1.081
C12-H25  1.082
N14-H26  1.006
N14-H27  1.005
C15-H28  1.082
C16-H29  1.083

angle        value (degrees)
C1-O2-C3     114.6
O2-C3-O4     123.7
O2-C3-C5     110.9
O4-C3-C5     125.4
C3-C5-C6     112.5
C5-C6-O7     120.0
C5-C6-C8     119.2
O7-C6-C8     120.9
C6-C8-C9     123.9
C8-C9-C10    126.7
C9-C10-C11   123.4
C9-C10-C16   118.8
C11-C10-C16  117.8
C10-C11-C12  121.1